A relaxed molecule, calculated positions (bohr). Atoms in the order of the SMILES, hydrogens last

{"atoms": ["C", "C", "O", "N", "C", "C", "C", "C", "C", "C", "O", "H", "H", "H", "H", "H", "H", "H", "H", "H", "H", "H", "H", "H"],
 "positions": [[-5.405, -3.984, -2.131], [-2.816, -2.919, -1.599], [-1.049, -3.194, -3.055], [-2.551, -1.655, 0.616], [-0.149, -0.636, 1.403], [-0.16, 0.888, 3.87], [1.74, 2.734, 2.64], [0.937, 1.705, 0.025], [2.928, 1.247, -1.927], [5.207, 2.801, -2.045], [5.292, 0.318, -0.983], [-6.86, -3.235, -0.884], [-5.326, -6.026, -1.909], [-5.894, -3.581, -4.084], [-4.055, -1.425, 1.746], [1.272, -2.128, 1.426], [-1.989, 1.796, 4.153], [0.394, -0.081, 5.593], [1.469, 4.738, 2.996], [3.681, 2.201, 3.056], [-0.607, 2.813, -0.779], [2.295, 0.287, -3.62], [6.203, 3.017, -3.819], [5.447, 4.319, -0.691]]}

Bonds of each atom but hydrogen, with their lengths:
C1: C2 2.850, H12 2.057, H13 2.056, H14 2.053
C2: C1 2.850, O3 2.306, N4 2.564
O3: C2 2.306
N4: C2 2.564, C5 2.725, H15 1.895
C5: N4 2.725, C6 2.900, C8 2.926, H16 2.061
C6: C5 2.900, C7 2.921, H17 2.062, H18 2.053
C7: C6 2.921, C8 2.923, H19 2.053, H20 2.055
C8: C5 2.926, C7 2.923, C9 2.826, H21 2.063
C9: C8 2.826, C10 2.761, O11 2.710, H22 2.047
C10: C9 2.761, O11 2.702, H23 2.046, H24 2.048
O11: C9 2.710, C10 2.702

Double bond: C2=O3

SMILES: CC(=O)N[C@@H]1CC[C@H]1[C@H]1CO1